Reaction energies, calculated (gas phase, 298.15 K, ±0.6 kcal/mol):

reaction: type | ΔH (kcal/mol) | Gibbs energy of reaction (kcal/mol)
CNC(=O)NCSC + chlorine, ClCl → CNC(=O)NCSCCl + hydrogen chloride, Cl: chlorination of a saturated carbon | -27.7 | -26.7
CNC(=O)NCSC + chlorine, ClCl → CSCNC(=O)NCCl + hydrogen chloride, Cl: chlorination of a saturated carbon | -30.3 | -29.0
C=C(C)C(=C=O)COC + chlorine, ClCl → C=C(C)C(=C=O)C(Cl)OC + hydrogen chloride, Cl: chlorination of a saturated carbon | -32.0 | -31.0
C=C(C)C(=C=O)COC + hydrogen chloride, Cl → COCC(=C=O)C(C)(C)Cl: addition of hydrogen chloride to the C=C bond | -13.5 | -2.3
Nc1ccc(C#CCOC(F)(F)F)cc1 + methane, C → C#CCOC(F)(F)F + Cc1ccc(N)cc1: exchange of groups with methane | 10.0 | 6.9
Nc1ccc(C#CCOC(F)(F)F)cc1 + nitric acid, O[N+](=O)[O-] → Nc1ccc(C#CCOC(F)(F)F)cc1[N+](=O)[O-] + water, O: nitration of the aromatic ring with nitric acid | -31.1 | -29.7
CC(C)(C)c1cccc(NCC(N)=O)c1 + methane, C → ethane, CC + CC(C)c1cccc(NCC(N)=O)c1: exchange of groups with methane | 3.8 | 2.0
CC(C)(C)c1cccc(NCC(N)=O)c1 + water, O → CC(C)(C)c1cccc(NCC(=O)O)c1 + ammonia, N: hydrolysis of the C(=O)-N bond | 3.1 | 2.9
CN(C)CC=CC(=O)CS + water, O → CN(C)CC=CC(O)(O)CS: hydration of the carbonyl group | -6.5 | 5.6
CN(C)CC=CC(=O)CS + water, O → CN(C)CCC(O)C(=O)CS: addition of water to the C=C bond | -12.3 | 0.2
CCc1ccc2ccc(C(C)C)cc2n1 + methane, C → ethane, CC + CCc1ccc2ccc(CC)nc2c1: exchange of groups with methane | 3.9 | 2.6
CCc1ccc2ccc(C(C)C)cc2n1 + chlorine, ClCl → CCc1ccc2ccc(C(C)CCl)cc2n1 + hydrogen chloride, Cl: chlorination of a saturated carbon | -28.6 | -28.1
C=CC(OC(C)=O)SC#N + hydrogen, [H][H] → CCC(OC(C)=O)SC#N: hydrogenation of the C=C bond | -32.5 | -23.8
C=CC(OC(C)=O)SC#N + water, O → CC(=O)OC(SC#N)C(C)O: addition of water to the C=C bond | -10.6 | 0.5